Computed reaction enthalpies from bond strengths (isolated molecules, 298.15 K, bond dissociation enthalpies in kJ/mol, ±2 kJ/mol):

C#CCC=NCN(C)C + methane, C → C#CCC=NCC + dimethylamine, CNC: ΔH 9 kJ/mol
  broken: C-N in C#CCC=NCN(C)C 294, C-H in methane, C 438
  formed: C-C in C#CCC=NCC 330, N-H in dimethylamine, CNC 393